## Computed geometry (isolated molecules, Å, at the energy minimum)

### Cc1cc2ccc(N(C)C)cc2o1, C11H13NO

26
C11H13NO
C -4.2046 -1.3297 1.4976
C -2.8986 -0.6577 1.3126
C -2.3279 0.4262 1.8856
C -1.0322 0.5763 1.2714
C 0.0446 1.4580 1.3667
C 1.1529 1.2627 0.5602
C 1.2375 0.1888 -0.3591
N 2.3950 0.0017 -1.1182
C 2.2990 -0.9105 -2.2380
C 3.2193 1.1697 -1.3633
C 0.1532 -0.6915 -0.4723
C -0.9344 -0.4660 0.3529
O -2.0681 -1.2248 0.3700
H -4.0673 -2.3650 1.8082
H -4.7733 -1.3317 0.5682
H -4.7805 -0.8097 2.2582
H -2.7751 1.0397 2.6483
H 0.0253 2.2908 2.0558
H 1.9750 1.9546 0.6476
H 1.5458 -0.6022 -2.9748
H 3.2667 -0.9618 -2.7292
H 2.0516 -1.9122 -1.8929
H 2.6631 1.9851 -1.8412
H 3.6499 1.5433 -0.4372
H 4.0424 0.8825 -2.0120
H 0.1406 -1.5165 -1.1651

Rotational constants (GHz): 2.237, 0.447, 0.376

### Cc1ccc2cc(-c3ccccc3)oc2c1, C15H12O

28
C15H12O
C -0.8162 0.3276 -4.9506
C -0.5623 -0.2137 -3.5711
C -0.3719 -1.5954 -3.3834
C -0.1043 -2.1438 -2.1396
C -0.0219 -1.2849 -1.0400
C 0.2216 -1.4280 0.3684
C 0.1600 -0.1774 0.8987
C 0.3218 0.3267 2.2552
C 0.2225 1.6942 2.5236
C 0.3812 2.1664 3.8209
C 0.6389 1.2841 4.8635
C 0.7379 -0.0801 4.6014
C 0.5812 -0.5562 3.3088
O -0.1077 0.7614 -0.0702
C -0.2163 0.0818 -1.2459
C -0.4872 0.6471 -2.4803
H -1.3794 1.2580 -4.9113
H 0.1231 0.5292 -5.4674
H -1.3766 -0.3857 -5.5524
H -0.4432 -2.2468 -4.2447
H 0.0310 -3.2102 -2.0259
H 0.4173 -2.3370 0.9089
H 0.0228 2.3799 1.7139
H 0.3021 3.2264 4.0159
H 0.7627 1.6535 5.8713
H 0.9380 -0.7730 5.4063
H 0.6614 -1.6167 3.1143
H -0.6365 1.7124 -2.5883

Rotational constants (GHz): 1.986, 0.248, 0.221

### Cc1ccc2cc(C(=O)O)oc2c1, C10H8O3

21
C10H8O3
C -0.4172 -1.0074 -3.4519
C -0.0654 -0.7993 -2.0060
C 0.8713 -1.6575 -1.3887
C 1.2375 -1.5197 -0.0644
C 0.6505 -0.4883 0.6811
C 0.7431 -0.0123 2.0299
C -0.1052 1.0443 2.1055
C -0.3984 1.9022 3.2558
O 0.1092 1.7547 4.3387
O -1.2889 2.8671 2.9734
O -0.7387 1.2912 0.9171
C -0.2719 0.3508 0.0530
C -0.6503 0.2254 -1.2768
H 0.4620 -0.8934 -4.0861
H -1.1669 -0.2909 -3.7802
H -0.8107 -2.0107 -3.6148
H 1.3134 -2.4471 -1.9820
H 1.9578 -2.1896 0.3829
H 1.3418 -0.3854 2.8417
H -1.4029 3.3673 3.7913
H -1.3702 0.8988 -1.7194

Rotational constants (GHz): 2.517, 0.434, 0.371

### Cc1ccc2cc(C)oc2c1, C10H10O

21
C10H10O
C -3.3838 0.5371 1.0529
C -2.0699 0.1907 0.4086
C -2.0460 -0.4382 -0.8486
C -0.8607 -0.7553 -1.4952
C 0.3448 -0.4353 -0.8677
C 1.7464 -0.5873 -1.1672
C 2.4203 -0.0598 -0.1195
C 3.8627 0.0953 0.1759
O 1.5629 0.4230 0.8413
C 0.3003 0.1900 0.3789
C -0.8720 0.5120 1.0406
H -3.7356 1.5147 0.7203
H -3.2924 0.5692 2.1370
H -4.1494 -0.1931 0.7967
H -2.9882 -0.6864 -1.3193
H -0.8752 -1.2440 -2.4593
H 2.1928 -1.0296 -2.0405
H 4.4509 -0.3299 -0.6327
H 4.1236 -0.4112 1.1043
H 4.1229 1.1478 0.2835
H -0.8543 0.9901 2.0101

Rotational constants (GHz): 3.213, 0.721, 0.593

### Cc1ccc2cc(C=O)oc2c1, C10H8O2

20
C10H8O2
C 2.5346 -1.5465 -1.6582
C 1.3187 -1.0497 -0.9287
C 0.2821 -1.9560 -0.6123
C -0.8578 -1.5669 0.0616
C -0.9774 -0.2224 0.4407
C -1.9524 0.5650 1.1333
C -1.4496 1.8270 1.1750
C -1.9718 3.0660 1.7425
O -3.0391 3.1345 2.3114
O -0.2230 1.9129 0.5600
C 0.0568 0.6593 0.1170
C 1.2085 0.2832 -0.5615
H 2.2576 -2.0012 -2.6091
H 3.0542 -2.3045 -1.0720
H 3.2316 -0.7360 -1.8587
H 0.3945 -2.9896 -0.9123
H -1.6352 -2.2809 0.2926
H -2.8958 0.2602 1.5506
H -1.3206 3.9453 1.6162
H 1.9841 1.0005 -0.7882

Rotational constants (GHz): 3.234, 0.518, 0.448

### Cc1ccc2cc(CO)oc2c1, C10H10O2

22
C10H10O2
C -0.3254 -2.9516 2.2442
C -0.0024 -1.6566 1.5529
C 0.9877 -0.8097 2.0873
C 1.3309 0.3926 1.4933
C 0.6646 0.7701 0.3237
C 0.7128 1.8889 -0.5829
C -0.2121 1.6425 -1.5374
C -0.6481 2.3753 -2.7514
O -0.3526 1.6715 -3.9476
O -0.8592 0.4462 -1.3231
C -0.3133 -0.0814 -0.1889
C -0.6693 -1.2888 0.3905
H -0.6195 -2.7781 3.2791
H 0.5409 -3.6130 2.2562
H -1.1398 -3.4708 1.7437
H 1.4927 -1.1151 2.9945
H 2.0958 1.0218 1.9262
H 1.3527 2.7528 -0.5372
H -0.1120 3.3190 -2.8043
H -1.7187 2.5896 -2.6863
H -0.7697 0.8092 -3.8883
H -1.4360 -1.9144 -0.0440

Rotational constants (GHz): 2.657, 0.527, 0.453